Computed positions (bohr) and forces (hartree/bohr, ±0.00018), distorted molecules. Atoms in the order of the SMILES, hydrogens last

CC[C@@](N)(O)CC(F)F

Energy above the relaxed shape: 0.0182 hartree

atom x y z Fx Fy Fz
C1 2.546 -3.532 0.644 0.0555 0.0119 -0.0029
C2 2.655 -0.984 -0.637 0.0061 0.0012 -0.0356
C3 0.155 0.400 -0.832 -0.0145 0.0019 -0.0081
N4 0.469 2.666 -2.282 -0.0011 0.0165 -0.0173
O5 -1.728 -1.219 -1.908 0.0005 -0.0135 -0.0176
C6 -0.908 1.025 1.748 0.0140 0.0144 0.0204
C7 -3.641 1.873 1.687 0.0405 0.0601 0.0655
F8 -4.367 2.303 4.284 0.0079 -0.0082 -0.0361
F9 -3.909 4.193 0.559 -0.0003 -0.0129 0.0008
H10 2.220 -3.292 2.602 -0.0070 -0.0028 0.0211
H11 1.225 -4.733 -0.190 -0.0226 -0.0185 -0.0111
H12 4.484 -4.409 0.467 -0.0214 0.0061 0.0023
H13 4.023 0.310 0.163 0.0035 -0.0008 0.0066
H14 3.325 -1.284 -2.648 -0.0066 0.0036 0.0171
H15 1.262 2.299 -4.012 -0.0040 0.0011 0.0112
H16 -1.176 3.696 -2.587 0.0174 -0.0164 0.0079
H17 -1.173 -1.713 -3.603 -0.0047 0.0053 0.0164
H18 -0.889 -0.715 2.919 0.0010 0.0130 -0.0052
H19 0.383 2.556 2.630 -0.0270 -0.0255 -0.0110
H20 -4.913 0.638 0.968 -0.0374 -0.0365 -0.0245

c1cc(-c2ccncn2)ccn1

Energy above the relaxed shape: 0.1078 hartree

atom x y z Fx Fy Fz
C1 -1.873 4.046 -3.459 -0.0790 0.0261 -0.0996
C2 -0.832 2.652 -1.821 0.1820 0.1918 0.1508
C3 -0.691 0.449 -0.965 -0.0302 -0.1514 0.0126
C4 0.739 -0.794 1.099 0.0064 0.0085 0.0047
C5 2.426 0.500 2.654 -0.0018 0.0010 -0.0023
C6 3.637 -0.875 4.522 0.0003 -0.0016 0.0007
N7 3.253 -3.343 4.867 -0.0006 0.0004 -0.0007
C8 1.607 -4.399 3.279 0.0004 0.0008 0.0001
N9 0.335 -3.272 1.428 -0.0017 0.0025 -0.0028
C10 -2.351 -0.952 -2.452 -0.0098 -0.0336 -0.0005
C11 -3.677 0.257 -4.364 -0.0042 -0.0005 -0.0046
N12 -3.470 2.718 -4.890 -0.0245 0.0009 -0.0287
H13 -1.717 6.037 -3.897 0.0062 -0.0034 0.0082
H14 0.785 4.234 -0.438 -0.0409 -0.0405 -0.0349
H15 2.795 2.493 2.440 -0.0008 0.0005 -0.0011
H16 4.963 0.026 5.793 0.0001 0.0001 -0.0001
H17 1.265 -6.400 3.521 -0.0001 0.0000 -0.0001
H18 -2.591 -2.946 -2.102 -0.0025 -0.0020 -0.0024
H19 -4.979 -0.802 -5.535 0.0007 0.0001 0.0007

NC[C@@H]1C(=O)NC(=O)[C@@H]1c1ccc([N+](=O)[O-])cc1

Energy above the relaxed shape: 0.0127 hartree

atom x y z Fx Fy Fz
N1 -0.958 -3.670 -2.555 -0.0003 0.0000 -0.0001
C2 -2.948 -2.758 -0.868 0.0001 -0.0009 -0.0001
C3 -3.706 -0.068 -1.596 0.0001 0.0004 -0.0004
C4 -4.414 -0.062 -4.382 -0.0003 -0.0002 -0.0001
O5 -6.197 -1.105 -5.346 0.0002 0.0000 0.0001
N6 -2.555 1.238 -5.665 0.0003 0.0003 -0.0001
C7 -0.629 2.156 -4.142 -0.0003 -0.0004 0.0000
O8 1.302 3.083 -4.900 0.0004 0.0002 0.0000
C9 -1.546 1.895 -1.430 -0.0007 0.0004 0.0001
C10 0.439 1.442 0.549 0.0006 -0.0001 -0.0002
C11 2.767 0.331 0.006 -0.0001 0.0001 0.0007
C12 4.505 -0.115 1.922 0.0004 -0.0005 -0.0023
C13 3.882 0.553 4.374 0.0088 -0.0035 0.0018
N14 5.711 0.077 6.404 0.0626 -0.0295 -0.0129
O15 7.921 -0.999 5.768 -0.0822 0.0399 0.0245
O16 5.111 0.685 8.550 0.0107 -0.0069 -0.0134
C17 1.593 1.672 4.979 -0.0001 0.0004 0.0006
C18 -0.114 2.118 3.040 0.0000 -0.0001 0.0004
H19 0.050 -5.057 -1.715 -0.0001 0.0001 -0.0001
H20 -1.723 -4.427 -4.137 0.0003 0.0001 0.0003
H21 -4.645 -3.933 -0.894 0.0001 0.0003 0.0001
H22 -2.223 -2.739 1.057 0.0000 0.0001 0.0001
H23 -5.348 0.491 -0.489 0.0000 0.0000 0.0001
H24 -2.478 1.318 -7.566 0.0000 -0.0001 0.0003
H25 -2.419 3.727 -1.026 0.0001 -0.0002 -0.0001
H26 3.226 -0.180 -1.912 0.0000 0.0000 -0.0001
H27 6.319 -0.962 1.539 -0.0002 0.0002 0.0006
H28 1.188 2.183 6.908 -0.0003 0.0001 0.0002
H29 -1.906 3.007 3.471 0.0003 -0.0001 0.0001

C=C[C@@H]1CC[C@@H]1CC(C)=O

Energy above the relaxed shape: 0.0528 hartree

atom x y z Fx Fy Fz
C1 -2.915 3.673 1.026 0.0764 -0.0216 -0.0594
C2 -0.349 3.078 1.371 -0.1082 0.0235 0.0567
C3 1.381 2.517 -0.489 0.0984 -0.0329 -0.0724
C4 0.812 2.316 -3.392 -0.0292 0.0537 -0.0010
C5 2.606 0.144 -3.786 -0.0222 -0.0343 0.0238
C6 2.462 -0.318 -0.844 0.0080 -0.0331 0.0336
C7 0.458 -2.326 -0.201 -0.0311 0.0065 0.0108
C8 0.031 -2.765 2.717 0.0112 0.0249 -0.0179
C9 -2.357 -3.962 3.564 -0.0453 0.0072 -0.1040
O10 1.558 -2.011 4.247 0.0054 -0.0017 -0.0002
H11 -4.095 4.219 2.479 -0.0225 0.0059 0.0285
H12 -3.614 3.700 -1.001 0.0047 0.0038 0.0309
H13 0.272 2.861 3.331 0.0012 0.0059 -0.0051
H14 3.253 3.587 -0.272 -0.0277 -0.0058 0.0000
H15 -1.291 1.991 -3.594 0.0265 -0.0069 -0.0061
H16 1.248 4.102 -4.453 -0.0061 -0.0163 0.0073
H17 4.466 0.592 -4.332 0.0200 0.0141 -0.0087
H18 1.944 -1.433 -5.015 0.0036 0.0102 0.0116
H19 4.180 -0.952 0.424 -0.0252 0.0210 -0.0320
H20 0.830 -4.170 -1.056 0.0056 0.0011 -0.0004
H21 -1.454 -1.765 -0.987 0.0181 -0.0048 0.0076
H22 -2.620 -5.700 2.280 -0.0015 0.0211 0.0257
H23 -4.108 -2.653 3.105 0.0373 -0.0232 0.0057
H24 -2.386 -4.317 5.426 0.0026 -0.0182 0.0651

O=[N+]([O-])c1ccc([C@@H]2N[C@H]2c2ccco2)cc1

Energy above the relaxed shape: 0.2613 hartree

atom x y z Fx Fy Fz
O1 -1.203 8.919 6.071 -0.0007 -0.0182 -0.0625
N2 -1.504 8.629 3.744 -0.0485 0.1012 -0.0218
O3 -2.286 10.753 2.188 0.0389 -0.0931 0.0658
C4 -1.553 6.047 2.389 0.0566 0.0401 0.3266
C5 -0.987 4.137 4.283 -0.0432 -0.0758 -0.2436
C6 -0.953 1.664 2.957 0.0130 0.0835 0.1002
C7 -1.340 1.653 0.431 -0.0138 -0.0438 -0.0241
C8 -1.260 -1.055 -0.497 0.0131 0.0185 -0.0954
N9 -2.214 -3.442 0.465 0.0485 0.0116 -0.0335
C10 0.773 -2.955 0.239 -0.1223 0.0025 -0.0790
C11 1.806 -4.637 -1.477 0.0835 -0.0750 -0.1277
C12 1.040 -6.567 -3.187 -0.0910 -0.0076 0.0714
C13 2.846 -7.663 -4.650 0.1209 0.0619 0.0038
C14 5.161 -6.167 -4.204 -0.2128 0.0065 0.0842
O15 4.483 -4.274 -2.245 -0.0142 -0.0315 -0.0197
C16 -1.830 3.779 -1.162 0.0233 -0.0398 0.0997
C17 -1.821 6.101 0.146 -0.0501 -0.0094 -0.3024
H18 -0.631 4.532 5.961 0.0290 0.0322 0.1505
H19 -0.495 0.055 4.196 -0.0049 0.0022 -0.0167
H20 -1.625 -0.888 -2.593 0.0085 -0.0130 0.0192
H21 -2.374 -2.999 2.187 -0.0237 0.0023 0.0827
H22 1.932 -2.561 1.578 0.0592 0.0288 0.1022
H23 -0.866 -7.600 -2.887 0.0308 0.0274 -0.0081
H24 3.018 -9.233 -5.862 -0.0149 -0.0143 -0.0098
H25 6.871 -6.178 -4.781 0.1163 0.0021 -0.0359
H26 -2.236 3.352 -2.980 -0.0106 0.0020 -0.0572
H27 -2.301 7.658 -1.188 0.0093 -0.0016 0.0310

C#CC=C=O

Energy above the relaxed shape: 0.0259 hartree

atom x y z Fx Fy Fz
C1 2.643 -2.276 0.967 0.0035 -0.0043 0.0012
C2 1.194 -0.575 0.517 -0.0091 0.0052 -0.0039
C3 -0.482 1.454 0.000 -0.0516 -0.0107 -0.0282
C4 -2.805 1.033 -1.260 0.2731 0.0457 0.1476
O5 -4.553 0.739 -2.206 -0.2123 -0.0358 -0.1148
H6 3.913 -3.778 1.365 -0.0004 0.0008 -0.0001
H7 -0.062 3.376 0.537 -0.0032 -0.0011 -0.0018

NC[C@@H](Br)OC(F)(F)F

Energy above the relaxed shape: 0.0279 hartree

atom x y z Fx Fy Fz
N1 -1.085 1.228 3.607 0.0408 -0.0545 0.0010
C2 0.234 2.456 1.531 -0.0287 0.0364 0.0192
C3 0.314 1.102 -0.900 -0.0770 0.0172 -0.0355
Br4 1.779 3.128 -3.562 0.0103 0.0088 -0.0059
O5 1.402 -1.135 -0.654 0.0365 -0.0763 0.0068
C6 0.468 -3.276 -1.976 0.0405 0.0124 0.0822
F7 -1.751 -3.856 -1.044 -0.0149 -0.0081 -0.0008
F8 2.077 -5.219 -1.515 -0.0163 0.0230 -0.0022
F9 0.370 -2.835 -4.277 -0.0096 0.0055 -0.0731
H10 -0.384 -0.687 3.675 -0.0093 0.0403 0.0051
H11 -2.865 0.903 3.195 -0.0316 0.0035 -0.0088
H12 -0.632 4.362 1.311 0.0038 -0.0144 -0.0061
H13 2.055 2.855 2.168 0.0354 0.0029 0.0083
H14 -1.692 0.870 -1.633 0.0201 0.0031 0.0097

N#CC/C=C/c1cccc(C(N)=O)c1

Energy above the relaxed shape: 0.3642 hartree

atom x y z Fx Fy Fz
N1 1.068 -7.690 6.435 0.0148 -0.1410 -0.0246
C2 0.938 -5.648 6.838 -0.0374 0.2005 0.0290
C3 0.208 -2.586 7.025 0.2259 -0.0807 -0.0410
C4 0.748 -1.441 4.582 -0.0836 0.0517 -0.0351
C5 0.487 -2.680 2.327 0.0371 0.0117 0.0044
C6 0.488 -1.348 -0.222 -0.0366 0.0076 0.0804
C7 1.155 -2.918 -2.162 0.0181 0.0546 -0.1129
C8 1.156 -1.256 -5.103 -0.0893 0.0385 0.3117
C9 0.280 1.012 -4.504 0.0545 -0.0015 -0.2420
C10 -0.574 2.565 -2.903 -0.0236 0.0080 0.2215
C11 -1.304 5.225 -2.881 -0.0678 0.0264 -0.0183
N12 -2.271 5.956 -5.231 -0.0084 0.0570 0.0136
O13 -1.750 6.539 -0.977 0.0292 -0.0245 -0.0272
C14 -0.607 1.253 -0.083 0.0318 -0.0051 -0.1350
H15 -1.184 -2.507 8.111 -0.1361 0.0173 0.0755
H16 1.912 -1.825 8.229 -0.0310 -0.0154 -0.0098
H17 0.082 0.752 4.681 0.0284 -0.0507 -0.0073
H18 0.927 -4.735 2.267 -0.0111 0.0150 0.0021
H19 2.126 -4.810 -2.243 -0.0187 0.0231 0.0153
H20 1.817 -2.286 -6.251 0.0866 -0.1210 -0.1791
H21 0.608 2.028 -7.037 -0.0142 -0.0085 0.0636
H22 -2.551 4.658 -6.676 0.0054 0.0239 0.0185
H23 -3.056 7.952 -5.180 0.0241 -0.0753 -0.0092
H24 -1.254 2.499 1.400 0.0021 -0.0115 0.0060